# Reaction thermochemistry, computed (isolated molecules, 298.15 K, ±0.7 kcal/mol)

reaction	type	ΔH (kcal/mol)
C=Cc1nc2ccc(C(F)(F)F)cc2[nH]1 + O ⇌ CC(O)c1nc2ccc(C(F)(F)F)cc2[nH]1	addition of water to the C=C bond	-11.1
C=Cc1nc2ccc(C(F)(F)F)cc2[nH]1 + O[N+](=O)[O-] ⇌ C=Cc1nc2ccc(C(F)(F)F)c([N+](=O)[O-])c2[nH]1 + O	nitration of the aromatic ring with nitric acid	-24.0
C=Cc1nc2ccc(C(F)(F)F)cc2[nH]1 + O ⇌ OCCc1nc2ccc(C(F)(F)F)cc2[nH]1	addition of water to the C=C bond	-10.1
C=Cc1nc2ccc(C(F)(F)F)cc2[nH]1 + Br ⇌ CC(Br)c1nc2ccc(C(F)(F)F)cc2[nH]1	addition of hydrogen bromide to the C=C bond	-16.3
C=Cc1nc2ccc(C(F)(F)F)cc2[nH]1 + Br ⇌ FC(F)(F)c1ccc2nc(CCBr)[nH]c2c1	addition of hydrogen bromide to the C=C bond	-15.8
C=Cc1nc2ccc(C(F)(F)F)cc2[nH]1 + C=CC=C ⇌ FC(F)(F)c1ccc2nc(C3CC=CCC3)[nH]c2c1	Diels-Alder reaction with 1,3-butadiene	-38.4
C=Cc1nc2ccc(C(F)(F)F)cc2[nH]1 + BrBr ⇌ FC(F)(F)c1ccc2nc(C(Br)CBr)[nH]c2c1	addition of bromine to the C=C bond	-24.8
C=Cc1nc2ccc(C(F)(F)F)cc2[nH]1 + ClCl ⇌ C=Cc1nc2ccc(C(F)(F)F)c(Cl)c2[nH]1 + Cl	chlorination of the aromatic ring	-26.7
CCc1cc(C(=O)O)[nH]n1 + ClCl ⇌ CCc1n[nH]c(C(=O)O)c1Cl + Cl	chlorination of the aromatic ring	-25.5
CCc1cc(C(=O)O)[nH]n1 + ClCl ⇌ O=C(O)c1cc(CCCl)n[nH]1 + Cl	chlorination of a saturated carbon	-28.7
CCc1cc(C(=O)O)[nH]n1 + ClCl ⇌ CC(Cl)c1cc(C(=O)O)[nH]n1 + Cl	chlorination of a saturated carbon	-29.6
CCc1cc(C(=O)O)[nH]n1 ⇌ CCc1cc[nH]n1 + O=C=O	loss of carbon dioxide	-3.4
CCc1cc(C(=O)O)[nH]n1 + CN ⇌ CCc1cc(C(=O)NC)[nH]n1 + O	condensation of the acid with methylamine	-7.6
CCc1cc(C(=O)O)[nH]n1 + CO ⇌ CCc1cc(C(=O)OC)[nH]n1 + O	esterification with methanol	-5.2
CCc1cc(C(=O)O)[nH]n1 + O[N+](=O)[O-] ⇌ CCc1n[nH]c(C(=O)O)c1[N+](=O)[O-] + O	nitration of the aromatic ring with nitric acid	-26.9
CC(C)c1nc(C=O)cs1 + CO ⇌ COC(O)c1csc(C(C)C)n1	addition of methanol to the carbonyl group	-9.5
CC(C)c1nc(C=O)cs1 + ClCl ⇌ CC(C)c1nc(C=O)c(Cl)s1 + Cl	chlorination of the aromatic ring	-22.5
CC(C)c1nc(C=O)cs1 + O[N+](=O)[O-] ⇌ CC(C)c1nc(C=O)c([N+](=O)[O-])s1 + O	nitration of the aromatic ring with nitric acid	-18.2
CC(C)c1nc(C=O)cs1 + O ⇌ CC(C)c1nc(C(O)O)cs1	hydration of the carbonyl group	-4.3
CC(C)c1nc(C=O)cs1 + C#N ⇌ CC(C)c1nc(C(O)C#N)cs1	addition of hydrogen cyanide to the carbonyl group	-10.7
CC(C)c1nc(C=O)cs1 + NO ⇌ CC(C)c1nc(C=NO)cs1 + O	oxime formation	-13.3
CC(C)c1nc(C=O)cs1 + C ⇌ CCC + Cc1nc(C=O)cs1	exchange of groups with methane	4.4
CC(C)c1nc(C=O)cs1 + [H][H] ⇌ CC(C)c1nc(CO)cs1	hydrogenation of the C=O bond	-16.1
C=CCOC(=O)C(O)O + ClCl ⇌ C=CC(Cl)OC(=O)C(O)O + Cl	chlorination of a saturated carbon	-29.5
C=CCOC(=O)C(O)O + C ⇌ C=CC + COC(=O)C(O)O	exchange of groups with methane	3.0
C=CCOC(=O)C(O)O + [H][H] ⇌ CCCOC(=O)C(O)O	hydrogenation of the C=C bond	-32.0
C=CCOC(=O)C(O)O + O ⇌ C=CCO + O=C(O)C(O)O	hydrolysis of the C(=O)-O bond	4.6
C=CCOC(=O)C(O)O + Cl ⇌ O=C(OCCCCl)C(O)O	addition of hydrogen chloride to the C=C bond	-16.9
C=CCOC(=O)C(O)O + C ⇌ C=CCOC(C)=O + OCO	exchange of groups with methane	2.1
C=CCOC(=O)C(O)O + C=CC=C ⇌ O=C(OCC1CC=CCC1)C(O)O	Diels-Alder reaction with 1,3-butadiene	-41.9
C=CCOC(=O)C(O)O + Cl ⇌ CC(Cl)COC(=O)C(O)O	addition of hydrogen chloride to the C=C bond	-18.9